Isomers (calculated, gas phase, 298.15 K)

C14H31N2O2P (±0.013 eV):

| isomer | enthalpy above the lowest of these (eV) |
| --- | --- |
| CP(C)C[C@](C)(CNO)N1CCCCC[C@@H]1CCO | 0.000 |
| CP(C)C[C@](C)(CNO)N1CCCCC[C@H]1CCO | 0.179 |

C14H14ClF3 (±0.012 eV):

| isomer | enthalpy above the lowest of these (eV) |
| --- | --- |
| FC(F)(F)c1ccc([C@H]2C=CCC[C@@H]2CCl)cc1 | 0.000 |
| FC(F)(F)c1ccc([C@H]2C=CCC[C@H]2CCl)cc1 | 0.044 |

C17H19F3N2S (±0.014 eV):

| isomer | enthalpy above the lowest of these (eV) |
| --- | --- |
| CC[C@H]1C[C@H](C#Cc2cncnc2)[C@@H]2[C@H]1CCS[C@@H]2C(F)(F)F | 0.000 |
| CC[C@H]1C[C@H](C#Cc2cncnc2)[C@@H]2[C@@H]1CCS[C@H]2C(F)(F)F | 0.036 |
| CC[C@H]1C[C@H](C#Cc2cncnc2)[C@H]2[C@@H]1CCS[C@H]2C(F)(F)F | 0.074 |
| CC[C@H]1C[C@H](C#Cc2cncnc2)[C@H]2[C@H]1CCS[C@@H]2C(F)(F)F | 0.086 |

C10H11N5O2S (±0.03 eV):

| isomer | enthalpy above the lowest of these (eV) |
| --- | --- |
| CN(c1cccc(S(N)(=O)=O)c1)c1ncncn1 | 0.000 |
| O=C(N[C@H]1CCNC1)Sc1coc2ncnnc12 | 1.369 |
| C[C@H](O)[C@@](C#Cc1cnc[nH]1)(CO)c1nnsn1 | 2.366 |

C14H13N5O (±0.04 eV):

| isomer | enthalpy above the lowest of these (eV) |
| --- | --- |
| NCc1n[nH]nc1NC(=O)c1ccc2ccccc2c1 | 0.000 |
| CC(=O)Nc1cccc2ncc3c(CN)nncc3c12 | 0.319 |
| Cc1ncnnc1C[C@H](O)c1cccc2nccnc12 | 0.894 |
| CCc1ncc([C@H](O)C#N)nc1/N=C/c1ccncc1 | 1.019 |
| CNc1cccnc1C#Cc1ncc(CC(N)=O)cn1 | 1.363 |
| ONc1cc(CNc2ccccc2)cc2ncnnc12 | 2.551 |
| C=CC(=O)c1ncc(C[C@H]2Cc3cnnnc3C2)cn1 | 2.716 |
| O/N=C/c1ccccc1/N=N/[C@H]1CCc2cnncc21 | 3.818 |

C14H18F2N2O2S (±0.013 eV):

| isomer | enthalpy above the lowest of these (eV) |
| --- | --- |
| O=C(Nc1cc(C(F)F)co1)N[C@H]1CSC[C@@H]2CCC[C@H]21 | 0.000 |
| O=C(Nc1cc(C(F)F)co1)N[C@H]1CSC[C@@H]2CCC[C@@H]21 | 0.040 |
| O=C(Nc1cc(C(F)F)co1)N[C@H]1CSC[C@H]2CCC[C@@H]21 | 0.047 |
| O=C(Nc1cc(C(F)F)co1)N[C@H]1CSC[C@H]2CCC[C@H]21 | 0.214 |

C16H23ClN4O2 (±0.014 eV):

| isomer | enthalpy above the lowest of these (eV) |
| --- | --- |
| CC(C)[C@H]1NO[C@](C)(/C=C/c2ncncn2)C[C@@H]2OC[C@H](Cl)[C@@H]21 | 0.000 |
| CC(C)[C@H]1NO[C@](C)(/C=C/c2ncncn2)C[C@H]2OC[C@@H](Cl)[C@H]21 | 0.061 |
| CC(C)[C@H]1NO[C@](C)(/C=C\c2ncncn2)C[C@H]2OC[C@H](Cl)[C@@H]21 | 0.079 |
| CC(C)[C@H]1NO[C@](C)(/C=C\c2ncncn2)C[C@@H]2OC[C@H](Cl)[C@H]21 | 0.181 |

C13H21NO2S (±0.012 eV):

| isomer | enthalpy above the lowest of these (eV) |
| --- | --- |
| C#C[C@H]1CC[C@H]2CCC[C@H](S(N)(=O)=O)C[C@@H]2C1 | 0.000 |
| C#C[C@H]1CC[C@@H]2CCC[C@H](S(N)(=O)=O)C[C@@H]2C1 | 0.029 |
| C#C[C@H]1CC[C@H]2CCC[C@@H](S(N)(=O)=O)C[C@H]2C1 | 0.037 |
| C#C[C@H]1CC[C@H]2CCC[C@H](S(N)(=O)=O)C[C@H]2C1 | 0.101 |